Binding of pairs of molecules, computed (gas phase, best geometry found, against the relaxed molecules far apart, ±0.1 kcal/mol)

pair                             binding energy (kcal/mol)
S with C1CCCC1                   1.7
C#CN1CC1 with c1ccoc1            4.0
CP(C)[C@@H](F)Cl with Cc1ccccc1  5.6
CS with OO                       6.1
Oc1ccccn1 with CSSC              6.1
C[NH3+] with BrBr                8.7

18
S and C1CCCC1, binding energy 1.7 kcal/mol
S 2.7867 1.2995 1.4440
H 1.6961 1.4703 0.6907
H 3.5933 1.7291 0.4690
C -0.6943 -0.3560 1.1083
C -0.0169 -1.4058 0.2109
C -0.5057 -1.0644 -1.1952
C -0.4585 0.4616 -1.2000
C -1.0047 0.8486 0.1833
H -0.0620 -0.0792 1.9510
H -1.6184 -0.7548 1.5251
H -0.2459 -2.4263 0.5126
H 1.0673 -1.2856 0.2520
H 0.0973 -1.5158 -1.9817
H -1.5365 -1.4033 -1.3259
H -1.0212 0.9129 -2.0155
H 0.5811 0.7826 -1.3039
H -2.0813 1.0061 0.1233
H -0.5762 1.7806 0.5520

19
C#CN1CC1 and c1ccoc1, binding energy 4.0 kcal/mol
C 1.8398 1.8754 -3.3969
C 1.4032 1.4872 -2.3421
N 0.8835 1.0081 -1.1832
C 0.5911 2.0172 -0.1449
C 1.7547 1.1202 0.0051
H 2.2151 2.2028 -4.3329
H -0.3055 1.8120 0.4200
H 0.7750 3.0464 -0.4155
H 1.6839 0.2788 0.6766
H 2.7378 1.5343 -0.1641
C -1.9427 -2.2915 0.4070
C -2.0345 -2.4474 1.8289
C -1.2105 -1.5147 2.3614
O -0.6109 -0.7879 1.3794
C -1.0706 -1.2782 0.1920
H -2.4557 -2.8584 -0.3485
H -2.6306 -3.1564 2.3746
H -0.9493 -1.2491 3.3686
H -0.6738 -0.7987 -0.6855